**Isomers, calculated (gas phase, 298.15 K)**

C12H15NO2 (±0.03 eV)

isomer	relative enthalpy (eV)
CC(C)CC(=O)Nc1cccc(C=O)c1	0.000
CC(=O)Nc1cc(C2CC2)ccc1CO	0.796
CC(=O)Nc1cc(CO)cc(C2CC2)c1	0.935
CC(=O)OCNc1cccc(C2CC2)c1	0.950
CC(=O)NCOc1cccc(C2CC2)c1	1.071
C=Cc1ccc(C(=O)OC)cc1N(C)C	1.170
CC(=O)Nc1cccc(OCC2CC2)c1	1.190
COC(=O)c1cccc(NCC2CC2)c1	1.195
CC(=O)Oc1cccc(NCC2CC2)c1	1.221
COC(=O)CNc1cccc(C2CC2)c1	1.249
COc1cccc(NC(=O)CC2CC2)c1	1.276
C=Cc1cc([N+](=O)[O-])cc(C(C)(C)C)c1	3.336

C15H19ClO (±0.012 eV)

isomer	relative enthalpy (eV)
C=C[C@H](O/C=C/C(C)(C)C)c1ccc(Cl)cc1	0.000
C=C[C@H](O/C=C\C(C)(C)C)c1ccc(Cl)cc1	0.058

C7H10O2 (±0.008 eV)

isomer	relative enthalpy (eV)
C=C(C)[C@H](O)/C=C/C=O	0.000
C=C(C)[C@H](O)/C=C\C=O	0.119

C8H13N3O2 (±0.01 eV)

isomer	relative enthalpy (eV)
C[C@H]1N[C@@H]2OCC[C@]2(NCC#N)O1	0.000
C[C@H]1N[C@H]2OCC[C@@]2(NCC#N)O1	0.041
C[C@H]1N[C@@H]2OCC[C@@]2(NCC#N)O1	1.027
C[C@H]1N[C@H]2OCC[C@]2(NCC#N)O1	1.063